## Calculated reaction energies (gas phase, 298.15 K, machine-learned potential, ±0.02 eV)

| reaction | type | heat of reaction (eV) | Gibbs energy of reaction (eV) | log10 K |
| --- | --- | --- | --- | --- |
| COCCC(C)=O + water, O ⇌ COCCC(C)(O)O | hydration of the carbonyl group | -0.352 | 0.213 | -3.6 |
| COCCC(C)=O + hydrogen cyanide, C#N ⇌ COCCC(C)(O)C#N | addition of hydrogen cyanide to the carbonyl group | -0.612 | -0.058 | 1.0 |
| COCCC(C)=O + methane, C ⇌ acetone, CC(C)=O + CCOC | exchange of groups with methane | 0.098 | 0.022 | -0.4 |
| COCCC(C)=O + chlorine, ClCl ⇌ CC(=O)CCOCCl + hydrogen chloride, Cl | chlorination of a saturated carbon | -1.421 | -1.369 | 23.1 |